**Acidities, calculated (gas phase, 298.15 K, machine-learned potential, ±1.9 kJ/mol)**

CS(=O)(=O)CCBr

ion formed: atom | deprotonation enthalpy (kJ/mol)
[CH2-]S(=O)(=O)CCBr: C | 1497

CS(=O)(=O)CCC=O

CS(=O)(=O)C[CH-]C=O: C | 1433
CS(=O)(=O)[CH-]CC=O: C | 1503
[CH2-]S(=O)(=O)CCC=O: C | 1509

CS(=O)(=O)CCCC(=O)O

CS(=O)(=O)CCCC(=O)[O-]: O | 1392
[CH2-]S(=O)(=O)CCCC(=O)O: C | 1473
CS(=O)(=O)CC[CH-]C(=O)O: C | 1483
CS(=O)(=O)[CH-]CCC(=O)O: C | 1490

CS(=O)(=O)CCCN

[CH2-]S(=O)(=O)CCCN: C | 1526
CS(=O)(=O)[CH-]CCN: C | 1533
CS(=O)(=O)CCC[NH-]: N | 1584